Bonds broken and formed (computed, isolated molecules, 298.15 K, bond dissociation enthalpies in kJ/mol, ±2 kJ/mol):

COC=CCc1ccccc1 + CCl → COC + ClC=CCc1ccccc1: ΔH 20.2 kJ/mol
  broken: O-C in COC=CCc1ccccc1 421.1, C-Cl in CCl 349.7
  formed: O-C in COC 349.5, C-Cl in ClC=CCc1ccccc1 401.1